Calculated positions (Å), a relaxed molecule. Atoms in the order of the SMILES, hydrogens last

C#C[C@H](Br)CC=C:

atom x y z
C1 1.467 -1.590 -1.885
C2 0.456 -1.266 -1.317
C3 -0.738 -0.834 -0.613
Br4 -2.297 -1.066 -1.785
C5 -0.666 0.622 -0.152
C6 0.447 0.822 0.831
C7 0.257 1.198 2.094
H8 2.351 -1.890 -2.392
H9 -0.939 -1.490 0.229
H10 -1.621 0.889 0.299
H11 -0.520 1.249 -1.033
H12 1.451 0.634 0.470
H13 1.088 1.333 2.771
H14 -0.736 1.389 2.481

Bonds of each atom but hydrogen, with their lengths:
C1: C2 1.204, H8 1.062
C2: C1 1.204, C3 1.452
C3: C2 1.452, Br4 1.964, C5 1.529, H9 1.086
Br4: C3 1.964
C5: C3 1.529, C6 1.498, H10 1.089, H11 1.091
C6: C5 1.498, C7 1.331, H12 1.083
C7: C6 1.331, H13 1.080, H14 1.083